**Calculated electron affinities of radicals (isolated molecules, 298.15 K, ±0.02 eV)**

radical: anion | electron affinity (eV)
- COOC(C)C[CH]C(N)=O: COOC(C)C[CH-]C(N)=O | 1.707
- COOC(C)CCC([NH])=O: COOC(C)CCC([NH-])=O | 3.081